**Geometry and vibrations, calculated (isolated molecules, Å, at the energy minimum)**

**C#C[C@H]1C[C@@H](C(=O)O)OC1=O, C7H6O4**

Vibrational wavenumbers, cm⁻¹: 49, 68, 97, 127, 203, 220, 319, 385, 418, 473, 482, 584, 614, 654, 669, 670, 676, 720, 763, 815, 885, 982, 1000, 1050, 1102, 1108, 1153, 1195, 1242, 1270, 1291, 1343, 1349, 1378, 1408, 1504, 1851, 1882, 2192, 3033, 3078, 3087, 3164, 3463, 3730
Zero-point energy: 76.8 kcal/mol
Entropy at 298.15 K (vibrations below 60 cm^-1 counted as 60): 414.1 J/(mol K)
Rotational constants (GHz): 2.174, 0.727, 0.603

17
C#C[C@H]1C[C@@H](C(=O)O)OC1=O
C -1.230 -1.606 2.881
C -0.885 -1.386 1.750
C -0.484 -1.091 0.385
C -0.854 0.301 -0.126
C 0.182 0.500 -1.230
C 0.510 1.963 -1.459
O -0.320 2.720 -1.873
O 1.752 2.344 -1.148
O 1.350 -0.211 -0.792
C 1.030 -1.127 0.178
O 1.849 -1.805 0.704
H -1.527 -1.807 3.881
H -0.892 -1.851 -0.289
H -1.870 0.381 -0.496
H -0.708 1.035 0.666
H -0.152 0.076 -2.178
H 2.247 1.566 -0.854

**FC(F)[C@H]1C[C@H](Cl)[C@H]2[C@@H]3CCO[C@@H]3NC[C@]2(C(F)F)C1, C13H18ClF4NO**

Vibrational wavenumbers, cm⁻¹: 42, 57, 62, 68, 99, 111, 136, 145, 176, 186, 219, 240, 262, 288, 300, 317, 354, 372, 397, 426, 442, 458, 497, 530, 546, 574, 594, 620, 642, 650, 690, 706, 725, 814, 838, 856, 867, 900, 916, 934, 940, 968, 989, 1014, 1028, 1053, 1069, 1081, 1092, 1095, 1109, 1123, 1128, 1140, 1147, 1158, 1170, 1182, 1199, 1209, 1221, 1229, 1237, 1244, 1270, 1280, 1295, 1312, 1317, 1332, 1339, 1342, 1354, 1366, 1372, 1386, 1389, 1394, 1405, 1407, 1416, 1437, 1447, 1454, 1495, 1500, 1508, 1510, 1516, 1542, 3000, 3015, 3037, 3045, 3046, 3050, 3057, 3071, 3073, 3079, 3092, 3094, 3098, 3110, 3131, 3160, 3164, 3564
Zero-point energy: 196.1 kcal/mol
Entropy at 298.15 K (vibrations below 60 cm^-1 counted as 60): 564.1 J/(mol K)
Rotational constants (GHz): 0.413, 0.257, 0.203

38
FC(F)[C@H]1C[C@H](Cl)[C@H]2[C@@H]3CCO[C@@H]3NC[C@]2(C(F)F)C1
F 2.368 0.347 4.084
C 2.366 -0.560 3.073
F 2.052 -1.765 3.625
C 1.349 -0.186 2.027
C 1.688 1.154 1.395
C 0.534 1.616 0.508
Cl -0.578 2.590 1.558
C -0.266 0.460 -0.122
C -1.020 0.849 -1.405
C -2.183 1.821 -1.201
C -3.268 0.912 -0.622
O -2.956 -0.413 -1.072
C -1.816 -0.345 -1.941
N -1.093 -1.572 -1.977
C -0.433 -1.925 -0.731
C 0.569 -0.828 -0.344
C 1.536 -0.691 -1.515
F 2.398 0.356 -1.344
F 2.308 -1.809 -1.613
C 1.306 -1.264 0.944
H 3.383 -0.629 2.682
H 0.389 -0.114 2.545
H 1.883 1.912 2.151
H 2.585 1.047 0.785
H 0.885 2.313 -0.248
H -1.011 0.167 0.622
H -0.320 1.222 -2.155
H -2.492 2.199 -2.176
H -1.961 2.668 -0.561
H -3.259 0.915 0.469
H -4.266 1.187 -0.962
H -2.160 -0.133 -2.958
H -1.680 -2.321 -2.314
H 0.096 -2.866 -0.877
H -1.130 -2.049 0.105
H 1.035 -0.559 -2.467
H 2.330 -1.545 0.689
H 0.833 -2.161 1.342

**C[C@H]1C[C@](C)([N+](=O)[O-])[C@H](Sc2ccccn2)C[C@H]1[Si](C)(C)C, C16H26N2O2SSi**

Vibrational wavenumbers, cm⁻¹: 16, 29, 36, 54, 57, 84, 106, 122, 144, 151, 157, 174, 179, 194, 204, 215, 218, 226, 230, 239, 245, 258, 274, 276, 293, 323, 365, 374, 393, 403, 418, 449, 477, 487, 502, 550, 566, 616, 634, 634, 665, 683, 694, 700, 733, 742, 746, 763, 770, 777, 778, 852, 857, 861, 864, 874, 889, 895, 923, 953, 979, 985, 997, 1003, 1008, 1020, 1045, 1062, 1073, 1100, 1113, 1149, 1152, 1169, 1171, 1179, 1198, 1219, 1261, 1274, 1278, 1287, 1287, 1294, 1296, 1310, 1319, 1340, 1356, 1373, 1385, 1388, 1404, 1415, 1422, 1450, 1459, 1462, 1462, 1473, 1475, 1477, 1481, 1492, 1494, 1504, 1507, 1508, 1511, 1594, 1603, 1632, 2976, 2987, 3018, 3020, 3026, 3029, 3045, 3049, 3058, 3061, 3094, 3100, 3102, 3102, 3104, 3108, 3109, 3111, 3113, 3121, 3134, 3144, 3172, 3188, 3202, 3217
Zero-point energy: 251.2 kcal/mol
Entropy at 298.15 K (vibrations below 60 cm^-1 counted as 60): 681.3 J/(mol K)
Rotational constants (GHz): 0.310, 0.214, 0.148

48
C[C@H]1C[C@](C)([N+](=O)[O-])[C@H](Sc2ccccn2)C[C@H]1[Si](C)(C)C
C -3.740 0.666 0.366
C -2.631 -0.029 -0.412
C -1.810 1.000 -1.184
C -0.706 0.395 -2.049
C 0.109 1.490 -2.723
N -1.378 -0.375 -3.190
O -0.948 -1.482 -3.477
O -2.289 0.187 -3.777
C 0.145 -0.544 -1.194
S 1.546 -1.288 -2.073
C 2.908 -0.659 -1.137
C 4.182 -1.106 -1.519
C 5.281 -0.634 -0.829
C 5.089 0.261 0.224
C 3.794 0.638 0.526
N 2.716 0.195 -0.137
C -0.682 -1.590 -0.449
C -1.730 -0.923 0.458
Si -0.981 -0.196 2.055
C 0.445 -1.292 2.569
C -2.270 -0.248 3.413
C -0.318 1.554 1.935
H -4.323 -0.051 0.944
H -3.335 1.406 1.058
H -4.417 1.184 -0.314
H -3.111 -0.682 -1.152
H -2.460 1.599 -1.823
H -1.319 1.682 -0.487
H -0.554 2.179 -3.243
H 0.660 2.033 -1.957
H 0.824 1.071 -3.428
H 0.631 0.107 -0.463
H 4.287 -1.803 -2.338
H 6.275 -0.958 -1.103
H 5.920 0.653 0.790
H 3.593 1.328 1.336
H -0.001 -2.214 0.129
H -1.173 -2.246 -1.170
H -2.365 -1.728 0.852
H 0.157 -2.344 2.618
H 0.797 -0.998 3.560
H 1.285 -1.202 1.878
H -1.820 0.040 4.365
H -2.674 -1.255 3.530
H -3.106 0.425 3.223
H 0.487 1.636 1.202
H -1.087 2.288 1.691
H 0.097 1.829 2.907

**C[C@H]1C[C@](C)([N+](=O)[O-])[C@@H](Sc2ccccn2)C[C@@H]1[Si](C)(C)C, C16H26N2O2SSi**

Vibrational wavenumbers, cm⁻¹: 24, 33, 39, 44, 48, 59, 102, 119, 128, 139, 148, 164, 164, 174, 190, 202, 213, 221, 229, 239, 249, 259, 279, 283, 298, 331, 340, 371, 381, 398, 404, 441, 469, 480, 485, 542, 579, 625, 632, 646, 678, 690, 696, 712, 736, 745, 746, 763, 770, 772, 775, 837, 855, 859, 863, 879, 889, 890, 912, 948, 977, 982, 991, 1000, 1004, 1008, 1051, 1063, 1074, 1113, 1120, 1131, 1149, 1162, 1169, 1178, 1190, 1212, 1248, 1260, 1276, 1288, 1290, 1297, 1310, 1313, 1318, 1331, 1357, 1375, 1379, 1386, 1399, 1415, 1419, 1450, 1458, 1460, 1461, 1470, 1471, 1474, 1478, 1491, 1492, 1498, 1502, 1504, 1510, 1594, 1606, 1629, 2963, 3017, 3024, 3024, 3025, 3027, 3028, 3036, 3049, 3096, 3098, 3101, 3103, 3104, 3105, 3112, 3114, 3119, 3122, 3130, 3134, 3144, 3179, 3188, 3202, 3218
Zero-point energy: 250.8 kcal/mol
Entropy at 298.15 K (vibrations below 60 cm^-1 counted as 60): 691.7 J/(mol K)
Rotational constants (GHz): 0.389, 0.151, 0.130

48
C[C@H]1C[C@](C)([N+](=O)[O-])[C@@H](Sc2ccccn2)C[C@@H]1[Si](C)(C)C
C -1.019 -2.381 -2.244
C -0.937 -1.647 -0.912
C 0.356 -2.055 -0.205
C 0.584 -1.370 1.132
C 1.874 -1.830 1.797
N -0.513 -1.820 2.113
O -0.820 -1.056 3.015
O -0.973 -2.942 1.972
C 0.468 0.155 0.998
S 1.854 0.829 0.033
C 2.937 1.450 1.285
C 4.115 2.062 0.837
C 4.988 2.571 1.778
C 4.667 2.458 3.130
C 3.478 1.835 3.467
N 2.620 1.333 2.568
C -0.838 0.550 0.308
C -1.028 -0.117 -1.062
Si -2.628 0.503 -1.874
C -4.077 -0.505 -1.255
C -2.895 2.296 -1.409
C -2.521 0.435 -3.741
H -1.987 -2.247 -2.725
H -0.867 -3.451 -2.100
H -0.250 -2.020 -2.930
H -1.776 -1.977 -0.290
H 0.384 -3.135 -0.064
H 1.208 -1.784 -0.836
H 1.846 -2.908 1.946
H 2.713 -1.587 1.148
H 2.013 -1.327 2.751
H 0.550 0.612 1.981
H 4.323 2.131 -0.222
H 5.904 3.051 1.467
H 5.320 2.843 3.899
H 3.186 1.723 4.503
H -0.859 1.636 0.220
H -1.663 0.271 0.972
H -0.202 0.206 -1.715
H -4.012 -1.551 -1.558
H -5.014 -0.104 -1.644
H -4.135 -0.479 -0.165
H -3.755 2.694 -1.951
H -2.030 2.908 -1.669
H -3.087 2.423 -0.343
H -2.434 -0.577 -4.133
H -3.411 0.889 -4.181
H -1.657 1.003 -4.093

**CN(CNC(=O)c1nccnn1)[C@H]1N[C@](NN)(S(N)(=O)=O)CO1, C9H17N9O4S**

Vibrational wavenumbers, cm⁻¹: 14, 27, 32, 35, 59, 73, 81, 104, 116, 143, 156, 177, 188, 203, 219, 241, 253, 257, 286, 307, 312, 346, 361, 366, 368, 413, 425, 426, 458, 469, 480, 505, 513, 554, 591, 622, 627, 637, 650, 663, 733, 735, 748, 827, 835, 837, 844, 892, 898, 914, 928, 971, 974, 990, 1010, 1028, 1038, 1064, 1072, 1072, 1085, 1088, 1112, 1124, 1145, 1159, 1178, 1184, 1206, 1224, 1234, 1247, 1268, 1275, 1329, 1338, 1361, 1372, 1378, 1383, 1387, 1391, 1400, 1443, 1451, 1453, 1483, 1499, 1507, 1509, 1524, 1566, 1577, 1584, 1591, 1676, 1759, 2968, 3002, 3068, 3085, 3087, 3153, 3161, 3164, 3183, 3212, 3466, 3474, 3548, 3573, 3597, 3602, 3670
Zero-point energy: 196.8 kcal/mol
Entropy at 298.15 K (vibrations below 60 cm^-1 counted as 60): 653.4 J/(mol K)
Rotational constants (GHz): 0.503, 0.123, 0.110

40
CN(CNC(=O)c1nccnn1)[C@H]1N[C@](NN)(S(N)(=O)=O)CO1
C -1.590 -0.147 2.479
N -0.965 -0.887 1.393
C 0.381 -1.296 1.707
N 1.301 -0.222 2.094
C 2.017 0.489 1.203
O 1.982 0.350 -0.006
C 2.916 1.534 1.840
N 3.696 2.247 1.019
C 4.455 3.138 1.630
C 4.409 3.293 3.017
N 3.608 2.556 3.773
N 2.845 1.652 3.163
C -1.061 -0.159 0.133
N -0.463 -0.931 -0.936
C -1.482 -1.275 -1.876
N -1.377 -2.633 -2.344
N -2.575 -3.047 -3.002
S -1.334 -0.173 -3.345
N -1.293 1.351 -2.752
O -0.026 -0.438 -3.875
O -2.499 -0.331 -4.165
C -2.763 -1.034 -1.088
O -2.415 0.017 -0.201
H -1.535 -0.740 3.391
H -2.633 0.028 2.238
H -1.109 0.824 2.665
H 0.341 -1.986 2.547
H 0.796 -1.800 0.840
H 1.419 0.034 3.061
H 5.111 3.742 1.017
H 5.019 4.018 3.535
H -0.618 0.841 0.214
H 0.387 -0.526 -1.302
H -0.555 -2.726 -2.933
H -2.601 -2.740 -3.969
H -2.593 -4.056 -2.971
H -0.447 1.836 -3.010
H -2.141 1.867 -2.928
H -3.008 -1.955 -0.557
H -3.603 -0.719 -1.697

**CN(CNC(=O)c1nccnn1)[C@H]1N[C@@](NN)(S(N)(=O)=O)CO1, C9H17N9O4S**

Vibrational wavenumbers, cm⁻¹: 24, 35, 45, 66, 81, 84, 108, 120, 137, 148, 153, 167, 176, 217, 233, 254, 257, 278, 290, 308, 326, 336, 358, 368, 377, 412, 416, 433, 436, 463, 496, 507, 543, 598, 604, 607, 624, 640, 671, 694, 734, 752, 758, 801, 836, 839, 847, 891, 893, 899, 929, 954, 981, 1006, 1010, 1048, 1069, 1072, 1076, 1088, 1101, 1110, 1113, 1124, 1152, 1166, 1174, 1180, 1207, 1222, 1229, 1248, 1265, 1291, 1325, 1338, 1345, 1378, 1385, 1390, 1414, 1423, 1437, 1453, 1459, 1496, 1503, 1509, 1510, 1519, 1522, 1574, 1582, 1587, 1593, 1646, 1742, 2994, 3034, 3052, 3067, 3085, 3129, 3141, 3156, 3185, 3212, 3449, 3467, 3480, 3501, 3599, 3609, 3673
Zero-point energy: 197.5 kcal/mol
Entropy at 298.15 K (vibrations below 60 cm^-1 counted as 60): 641.1 J/(mol K)
Rotational constants (GHz): 0.447, 0.142, 0.123

40
CN(CNC(=O)c1nccnn1)[C@H]1N[C@@](NN)(S(N)(=O)=O)CO1
C 0.275 -3.028 -1.371
N 0.289 -1.761 -0.660
C -0.900 -1.542 0.137
N -1.932 -0.842 -0.611
C -1.870 0.478 -0.811
O -0.983 1.211 -0.393
C -3.020 1.044 -1.617
N -3.029 2.365 -1.821
C -4.061 2.798 -2.521
C -5.035 1.913 -2.989
N -4.961 0.610 -2.755
N -3.923 0.169 -2.050
C 1.511 -1.475 0.014
N 1.674 -0.053 0.263
C 2.229 0.133 1.584
N 3.490 0.853 1.621
N 4.347 0.306 0.618
S 1.055 1.021 2.667
N 0.540 2.317 1.846
O -0.073 0.156 2.802
O 1.772 1.500 3.800
C 2.416 -1.305 2.104
O 1.587 -2.109 1.290
H 1.149 -3.096 -2.015
H 0.265 -3.891 -0.695
H -0.610 -3.070 -2.004
H -0.654 -0.956 1.017
H -1.335 -2.486 0.472
H -2.707 -1.328 -1.032
H -4.124 3.860 -2.720
H -5.888 2.247 -3.560
H 2.330 -1.845 -0.610
H 0.821 0.455 0.055
H 3.315 1.837 1.438
H 4.074 0.632 -0.302
H 5.285 0.615 0.826
H -0.066 2.150 1.050
H 1.168 3.101 1.807
H 3.468 -1.564 1.987
H 2.109 -1.419 3.140